Calculated heats of reaction (gas phase, 298.15 K, machine-learned potential, ±0.5 kcal/mol)

| reaction | ΔH (kcal/mol) | Gibbs energy of reaction (kcal/mol) |
| --- | --- | --- |
| CCC(O)CC(C)C + chlorine (ClCl) = CCC(O)CC(C)(C)Cl + hydrogen chloride (Cl) | -33.5 | -32.1 |
| CCC(O)CC(C)C + methane (C) = isobutane (CC(C)C) + CCC(C)O | 2.1 | 0.7 |
| CCC(O)CC(C)C = CC=CCC(C)C + water (O) | 9.3 | -2.3 |
| CCC(O)CC(C)C = CCC(=O)CC(C)C + hydrogen ([H][H]) | 12.6 | 3.5 |
| C=CC=CC(=O)[N+](=O)[O-] + water (O) = C=CCC(O)C(=O)[N+](=O)[O-] | -2.3 | 9.0 |
| C=CC=CC(=O)[N+](=O)[O-] + ethylene (C=C) = O=C(C1C=CCCC1)[N+](=O)[O-] | -37.5 | -23.4 |
| C=CC=CC(=O)[N+](=O)[O-] + hydrogen chloride (Cl) = O=C(C=CCCCl)[N+](=O)[O-] | -9.6 | 1.0 |
| C=CC=CC(=O)[N+](=O)[O-] + hydrogen bromide (Br) = O=C(C=CCCBr)[N+](=O)[O-] | -11.8 | -1.0 |
| C#CCC(N)[SiH3] + chlorine (ClCl) = C#CCC(N)([SiH3])Cl + hydrogen chloride (Cl) | -35.1 | -34.2 |
| C#CCC(N)[SiH3] + chlorine (ClCl) = C#CC(Cl)C(N)[SiH3] + hydrogen chloride (Cl) | -28.2 | -27.4 |
| C#CCC(N)[SiH3] + methane (C) = propyne (C#CC) + CC(N)[SiH3] | 2.9 | 1.7 |
| C#CCC(N)[SiH3] + methane (C) = ethylacetylene (C#CCC) + NC[SiH3] | 4.9 | 2.8 |
| O=C(CO)OCO + methane (C) = ethanol (CCO) + O=COCO | 9.5 | 7.6 |
| O=C(CO)OCO + chlorine (ClCl) = O=C(CO)OC(O)Cl + hydrogen chloride (Cl) | -29.3 | -28.7 |
| O=C(CO)OCO + chlorine (ClCl) = O=C(OCO)C(O)Cl + hydrogen chloride (Cl) | -29.7 | -28.9 |
| O=C(CO)OCO = O=CC(=O)OCO + hydrogen ([H][H]) | 26.4 | 17.6 |
| Sc1cccc(S)c1 + chlorine (ClCl) = Sc1cc(S)cc(Cl)c1 + hydrogen chloride (Cl) | -28.9 | -27.9 |
| Sc1cccc(S)c1 + chlorine (ClCl) = Sc1cccc(S)c1Cl + hydrogen chloride (Cl) | -28.7 | -27.8 |
| Sc1cccc(S)c1 + nitric acid (O[N+](=O)[O-]) = O=[N+]([O-])c1c(S)cccc1S + water (O) | -24.9 | -22.0 |
| Sc1cccc(S)c1 + nitric acid (O[N+](=O)[O-]) = O=[N+]([O-])c1cc(S)cc(S)c1 + water (O) | -29.2 | -27.6 |
| CSN1C=CCC1 + hydrogen chloride (Cl) = CSN1CCCC1Cl | -15.9 | -5.5 |
| CSN1C=CCC1 + hydrogen ([H][H]) = CSN1CCCC1 | -24.2 | -16.0 |
| CSN1C=CCC1 + hydrogen bromide (Br) = CSN1CCCC1Br | -20.0 | -9.3 |
| CSN1C=CCC1 + bromine (BrBr) = CSN1CCC(Br)C1Br | -31.9 | -20.7 |
| CC(C)C(C)O + methane (C) = isobutane (CC(C)C) + ethanol (CCO) | 5.7 | 4.2 |
| CC(C)C(C)O = C=CC(C)C + water (O) | 11.8 | 0.5 |
| CC(C)C(C)O + methane (C) = 2-propanol (CC(C)O) + propane (CCC) | 3.5 | 1.7 |
| CC(C)C(C)O + chlorine (ClCl) = CC(C)C(C)(O)Cl + hydrogen chloride (Cl) | -35.7 | -34.6 |
| CC=CCCC + hydrogen ([H][H]) = hexane (CCCCCC) | -27.7 | -18.5 |
| CC=CCCC + chlorine (ClCl) = CC=CCCCCl + hydrogen chloride (Cl) | -29.5 | -28.7 |
| CC=CCCC + methane (C) = propene (C=CC) + butane (CCCC) | 4.8 | 3.6 |
| CC=CCCC + 1,3-butadiene (C=CC=C) = CCCC1CC=CCC1C | -37.9 | -22.6 |